Computed electron affinities of radicals (isolated molecules, 298.15 K, machine-learned potential, ±1.8 kJ/mol)

radical: anion, electron affinity (kJ/mol)
[CH2]C(=O)C(N)=O: [CH2-]C(=O)C(N)=O, 226
CC(=O)C([NH])=O: CC(=O)C([NH-])=O, 315